Calculated isomers (isolated molecules, 298.15 K)

C14H28N2O2 (±0.3 kcal/mol)

isomer: ΔH relative to the lowest isomer listed (kcal/mol)
- CC(C)(C)CN(CO[C@H]1CC[C@H](NO)C1)C1CC1: 0.5
- CC(C)(C)CN(CO[C@H]1CC[C@@H](NO)C1)C1CC1: 0.0

C19H24N4O (±0.3 kcal/mol)

- c1nnnc2cc(CO[C@H]3[C@H]4CCCC[C@H]4[C@H]4CCC[C@@H]43)ncc12: 12.3
- c1nnnc2cc(CO[C@H]3[C@H]4CCCC[C@H]4[C@H]4CCC[C@H]43)ncc12: 4.4
- c1nnnc2cc(CO[C@H]3[C@H]4CCCC[C@H]4[C@@H]4CCC[C@@H]43)ncc12: 0.4
- c1nnnc2cc(CO[C@H]3[C@H]4CCCC[C@@H]4[C@H]4CCC[C@H]43)ncc12: 0.0

C11H17N3O (±0.2 kcal/mol)

- CO/C(CCN)=N\Cc1ccc(N)cc1: 2.9
- CO/C(CCN)=N/Cc1ccc(N)cc1: 0.0

C12H9N3O (±0.7 kcal/mol)

- Cc1cc2cncc(C#N)c2cc1/C=N/O: 45.2
- CC(=O)Nc1ccc2ccc(C#N)nc2c1: 0.0